Calculated positions (Å) and forces (eV/Å, ±0.009), distorted molecules. Atoms in the order of the SMILES, hydrogens last

C/[N+]([O-])=C/c1ccccc1:

Energy above the relaxed shape: 1.505 eV

19
positions, forces
C -1.465 -2.463 -1.927 -1.064 0.799 -0.973
N -0.551 -1.709 -1.069 1.546 -6.830 -0.050
O 0.414 -2.503 -0.546 -1.501 1.678 -1.006
C -0.798 -0.543 -0.777 0.216 6.580 2.047
C 0.018 0.327 0.141 -1.702 0.721 -1.607
C -0.336 1.713 0.212 -1.892 -0.903 -0.113
C 0.311 2.519 1.107 -1.961 1.757 -1.750
C 1.411 2.009 1.734 0.039 9.624 3.369
C 1.825 0.829 1.624 2.966 -6.647 0.704
C 1.093 -0.060 0.864 2.159 -3.822 -0.571
H -1.887 -3.306 -1.396 0.149 0.043 0.432
H -0.891 -2.876 -2.764 -0.241 0.405 0.119
H -2.326 -1.777 -2.237 1.310 -0.995 0.101
H -1.608 0.025 -1.256 0.253 -0.835 0.048
H -1.263 2.087 -0.286 0.982 -0.407 0.225
H -0.082 3.576 1.171 0.939 -1.284 0.318
H 1.952 2.790 2.387 -0.643 -1.505 -0.874
H 2.686 0.491 2.235 -0.585 0.074 -0.786
H 1.500 -1.117 0.720 -0.974 1.550 0.369

CS/C=C\C=N\Cc1ccccc1:

Energy above the relaxed shape: 5.830 eV

26
positions, forces
C 4.775 0.659 3.090 -8.320 11.616 7.231
S 3.032 0.523 2.458 -0.102 -0.184 4.200
C 3.307 0.521 0.862 2.385 -0.726 -4.537
C 2.425 0.603 -0.163 -3.315 1.426 3.486
C 0.978 0.955 0.164 -2.904 -0.254 -0.681
N -0.031 0.951 -0.755 7.181 -0.530 1.571
C -1.342 1.208 -0.371 3.226 -2.178 6.188
C -2.092 0.152 -0.843 -3.149 -5.453 -5.092
C -2.902 -0.662 -0.082 2.333 4.199 6.095
C -3.639 -1.679 -0.423 -5.313 -6.077 -4.892
C -3.770 -2.149 -1.884 8.139 10.389 5.787
C -2.875 -1.300 -2.685 -2.376 -4.749 -2.299
C -2.030 -0.351 -2.237 1.791 3.932 1.451
H 5.069 1.716 2.848 0.152 -1.230 -0.162
H 5.279 0.022 2.758 7.725 -9.590 -4.948
H 4.786 0.714 4.291 -0.351 -0.657 -2.775
H 4.373 0.302 0.556 -1.141 0.439 0.352
H 2.664 0.746 -1.144 0.978 -0.264 -2.417
H 0.673 1.190 1.327 0.828 -0.599 -2.601
H -1.299 1.140 0.800 -0.988 0.959 -1.621
H -1.495 2.077 -0.779 -1.918 5.125 -1.686
H -2.842 -0.364 1.110 -0.507 -0.811 -2.869
H -4.435 -2.214 0.176 1.571 0.899 0.130
H -4.350 -2.812 -2.194 -4.787 -5.599 -2.613
H -2.838 -1.667 -3.780 0.202 1.093 1.631
H -1.310 0.214 -2.940 -1.340 -1.177 1.070

CC#Cc1cccc(B(O)O)c1:

Energy above the relaxed shape: 4.504 eV

21
positions, forces
C -4.257 -0.111 -1.915 7.891 17.175 7.030
C -2.889 0.274 -1.204 -6.011 -2.607 -3.507
C -1.833 0.439 -0.731 2.485 -0.166 1.043
C -0.586 0.588 -0.105 -1.941 -1.369 -1.295
C -0.347 1.772 0.408 3.503 6.535 3.675
C 0.979 1.969 1.058 -3.134 4.064 -0.669
C 1.826 0.954 1.055 5.355 -0.580 3.613
C 1.596 -0.317 0.644 -4.549 -0.068 -2.561
B 2.575 -1.441 0.727 1.346 -3.801 -1.196
O 2.212 -2.725 0.103 0.739 1.357 1.375
O 3.823 -1.213 1.262 0.810 -2.487 0.798
C 0.296 -0.439 -0.005 2.983 -4.850 -0.177
H -4.933 0.147 -1.252 -3.565 0.551 3.330
H -4.414 -0.814 -2.344 -2.244 -15.806 -8.482
H -4.369 0.710 -2.628 0.054 -0.044 -0.270
H -1.016 2.722 0.437 0.877 -2.264 -0.413
H 1.350 3.012 1.495 -1.262 -2.406 -1.019
H 2.817 1.037 1.676 -1.680 0.364 -1.422
H 2.760 -3.530 0.242 -0.426 1.410 -0.020
H 4.347 -2.070 1.477 -1.461 2.400 -0.810
H 0.062 -1.513 -0.457 0.231 2.590 0.979

O/C(=C\c1ccccc1)CC(F)(F)F:

Energy above the relaxed shape: 5.137 eV

23
positions, forces
O -1.781 0.345 -0.864 -4.395 5.370 4.098
C -1.288 0.793 0.355 7.165 -7.385 -2.290
C -0.100 0.277 0.937 -2.524 -1.407 -4.087
C 0.668 -0.857 0.100 1.927 4.771 3.737
C 0.135 -1.971 -0.416 0.561 -0.487 -0.358
C 1.085 -2.823 -0.982 -7.463 -2.824 -1.009
C 2.343 -2.627 -1.056 5.716 -6.944 -4.889
C 2.903 -1.579 -0.604 2.046 6.923 3.848
C 2.104 -0.657 0.053 -1.112 2.194 1.184
C -1.923 1.807 0.914 -9.964 -0.520 6.785
C -1.840 3.043 0.353 2.383 9.107 4.613
F -1.910 3.237 -0.855 -0.505 -0.048 -4.027
F -0.566 3.556 0.808 -1.028 -0.661 -1.066
F -2.669 4.145 0.983 0.870 -3.178 -1.219
H -1.285 -0.222 -1.289 4.390 -4.421 -2.915
H 0.219 0.667 1.882 0.383 -0.013 0.100
H -0.917 -2.131 -0.344 -0.407 -0.593 -0.180
H 0.656 -3.683 -1.475 0.122 -0.339 0.088
H 3.096 -3.430 -1.639 -2.376 1.956 1.594
H 3.918 -1.314 -0.574 1.346 -0.332 -0.440
H 2.536 0.314 0.590 -0.903 -2.315 -1.398
H -3.173 1.545 0.961 2.729 0.597 -0.817
H -1.918 1.808 2.045 1.039 0.550 -1.354

NC(=O)[C@H]1C(=O)NC(=O)[C@H]1Cl:

Energy above the relaxed shape: 10.534 eV

16
positions, forces
N 2.414 0.947 -0.197 -6.866 -0.901 3.985
C 1.216 1.060 0.666 -1.850 4.493 2.229
O 0.937 1.797 1.930 2.580 -4.574 -7.358
C -0.294 0.683 -0.082 14.892 -17.795 5.389
C -0.072 -0.259 -1.227 -0.962 -0.091 -4.735
O 0.786 -0.218 -2.164 -2.792 -0.407 3.675
N -1.343 -1.125 -1.251 4.868 3.067 2.778
C -1.669 -1.106 0.143 -12.294 -6.632 -3.778
O -3.028 -1.775 0.383 7.885 3.702 -0.585
C -0.907 -0.345 1.049 -6.686 10.248 -4.901
Cl -0.079 -1.274 1.856 8.083 -7.512 6.632
H 2.106 0.626 -1.104 0.952 0.244 -0.592
H 3.107 1.456 0.225 2.527 1.194 0.069
H -0.723 1.393 -0.153 -9.937 16.008 -2.071
H -1.306 -1.859 -1.948 -0.670 -0.435 0.669
H -1.530 0.294 1.760 0.273 -0.611 -1.404

COC(=O)[C@H]1N[C@H]1[C@H]1CO1:

Energy above the relaxed shape: 1.190 eV

19
positions, forces
C 0.848 -0.190 2.832 0.779 -1.181 0.814
O 0.415 -1.065 1.695 0.561 2.369 2.565
C -0.429 -0.357 0.978 -0.177 -5.469 -4.989
O -0.825 0.734 1.032 -0.691 3.390 1.486
C -0.802 -1.283 -0.270 -0.880 4.159 0.529
N -1.980 -0.760 -1.068 -1.256 0.588 1.602
C -0.662 -0.652 -1.621 0.085 3.235 1.254
C -0.102 0.784 -1.876 0.694 -3.459 0.219
C 1.106 1.194 -1.256 2.175 -0.519 0.395
O 1.140 0.832 -2.659 -1.118 -0.042 0.715
H 1.465 -0.899 3.464 -0.454 1.257 -0.868
H 0.000 0.158 3.436 -0.021 -0.409 -0.417
H 1.354 0.740 2.484 -0.041 -1.103 0.031
H -0.729 -2.305 -0.152 0.081 -1.885 0.222
H -2.402 0.147 -0.616 1.687 -2.034 -1.018
H -0.526 -1.272 -2.424 0.484 -1.488 -1.815
H -0.827 1.481 -2.125 -1.198 1.282 -0.601
H 1.696 0.463 -0.619 -0.903 1.165 -0.617
H 1.274 2.250 -1.139 0.193 0.145 0.494

Fc1ccc(/C=C\OCOC(F)(F)F)cc1:

Energy above the relaxed shape: 2.481 eV

24
positions, forces
F -3.252 1.189 3.600 -2.757 1.469 2.171
C -2.397 0.579 2.899 1.840 0.879 -3.841
C -1.523 -0.267 3.398 -1.017 -2.568 7.521
C -0.566 -0.936 2.754 1.421 -1.271 -1.823
C -0.395 -0.685 1.412 -0.031 2.125 -1.573
C 0.657 -1.331 0.690 3.457 -1.712 -4.463
C 1.049 -1.300 -0.741 -5.461 2.031 8.215
O 0.234 -0.628 -1.556 1.692 0.147 -2.612
C 0.911 -0.516 -2.869 -2.497 -1.019 1.817
O 2.007 0.248 -2.852 2.797 1.148 -0.082
C 1.957 1.614 -2.860 -6.848 -2.028 0.749
F 1.237 2.024 -1.752 1.336 0.038 -0.854
F 1.147 2.041 -3.899 1.518 -0.194 0.615
F 3.094 2.071 -2.889 3.167 1.691 -0.261
C -1.168 0.409 0.844 0.152 -1.734 -1.499
C -2.174 0.957 1.581 -2.028 2.481 -0.904
H -1.719 -0.553 4.548 0.576 0.723 -2.521
H 0.034 -1.726 3.172 -0.013 0.087 0.501
H 1.382 -2.019 1.214 -1.088 0.867 -0.156
H 1.804 -1.885 -1.016 2.993 -2.031 -1.679
H 1.179 -1.516 -3.177 0.277 -0.082 -0.100
H 0.133 -0.126 -3.439 -1.091 0.699 -1.396
H -1.151 0.643 -0.259 0.474 -0.226 1.551
H -2.836 1.798 1.149 1.132 -1.521 0.625

CC(=O)OC[C@H](F)c1ccco1:

Energy above the relaxed shape: 1.521 eV

21
positions, forces
C -0.534 3.496 -1.918 2.517 1.589 -1.161
C -0.005 2.377 -1.057 -3.849 3.054 -1.311
O 1.088 2.345 -0.705 5.171 -1.114 1.655
O -0.986 1.615 -0.621 -2.978 2.903 -3.286
C -0.755 0.678 0.247 2.495 -1.981 4.558
C -0.222 -0.507 -0.432 2.291 -0.248 -0.252
F -1.154 -0.924 -1.297 -1.461 -0.731 -1.604
C 0.183 -1.584 0.447 1.786 -3.277 3.559
C 1.385 -2.307 0.651 -1.525 0.780 -0.852
C 1.148 -3.203 1.753 -0.376 0.732 -0.910
C -0.119 -3.006 2.184 0.686 -0.290 0.643
O -0.694 -2.059 1.517 -0.887 3.182 -3.396
H -1.245 4.174 -1.476 -0.141 -0.121 0.599
H 0.361 4.145 -2.342 -1.683 -1.412 1.192
H -0.985 3.102 -2.777 -0.887 -0.692 -1.238
H -1.643 0.396 0.791 -0.382 0.195 0.102
H 0.040 1.039 0.966 -0.819 -0.563 -0.296
H 0.705 -0.219 -1.006 -0.819 -0.255 0.449
H 2.285 -2.246 -0.002 -0.936 -0.024 0.810
H 1.767 -3.947 2.106 1.369 -1.196 0.630
H -0.755 -3.349 2.982 0.426 -0.532 0.109